Enthalpies of homolysis, calculated (isolated molecules, 298.15 K, ±0.02 eV)

**C#Cc1cnc(CC)nc1**

bond	radicals formed	enthalpy of homolysis (eV)
C-C	[C]#C + CCc1nc[c]cn1	6.115
C-H	[C]#Cc1cnc(CC)nc1 + [H]	5.711
C-H	C#Cc1[c]nc(CC)nc1 + [H]	4.643
C-C	C#Cc1cn[c]nc1 + [CH2]C	4.441
C-H	C#Cc1cnc(C[CH2])nc1 + [H]	4.433
C-H	C#Cc1cnc([CH]C)nc1 + [H]	3.784
C-C	C#Cc1cnc([CH2])nc1 + [CH3]	3.439

**C#Cc1cnc(CO)nc1**

bond	radicals formed	enthalpy of homolysis (eV)
C-C	[C]#C + OCc1nc[c]cn1	6.125
C-H	[C]#Cc1cnc(CO)nc1 + [H]	5.738
O-H	C#Cc1cnc(C[O])nc1 + [H]	4.740
C-H	C#Cc1[c]nc(CO)nc1 + [H]	4.676
C-C	C#Cc1cn[c]nc1 + [CH2]O	4.365
C-O	C#Cc1cnc([CH2])nc1 + [OH]	3.661
C-H	C#Cc1cnc([CH]O)nc1 + [H]	3.410

**C#Cc1cnc(N(C)C)nc1**

bond	radicals formed	enthalpy of homolysis (eV)
C-C	[C]#C + CN(C)c1nc[c]cn1	6.204
C-H	[C]#Cc1cnc(N(C)C)nc1 + [H]	5.485
C-H	C#Cc1[c]nc(N(C)C)nc1 + [H]	4.621
C-N	C#Cc1cn[c]nc1 + C[N]C	4.535
C-H	C#Cc1cnc(N([CH2])C)nc1 + [H]	3.951
C-N	C#Cc1cnc([N]C)nc1 + [CH3]	3.589

**C#Cc1cnc(NC(C)=O)nc1**

bond	radicals formed	enthalpy of homolysis (eV)
C-C	[C]#C + CC(=O)Nc1nc[c]cn1	6.174
C-H	[C]#Cc1cnc(NC(C)=O)nc1 + [H]	5.673
C-N	C#Cc1cn[c]nc1 + CC([NH])=O	4.922
C-H	C#Cc1[c]nc(NC(C)=O)nc1 + [H]	4.680
N-H	C#Cc1cnc([N]C(C)=O)nc1 + [H]	4.580
C-H	C#Cc1cnc(NC([CH2])=O)nc1 + [H]	4.249
C-N	C#Cc1cnc([NH])nc1 + C[C]=O	3.927
C-C	C#Cc1cnc(N[C]=O)nc1 + [CH3]	3.853

**C#Cc1cnc(O)nc1**

bond	radicals formed	enthalpy of homolysis (eV)
C-C	[C]#C + Oc1nc[c]cn1	6.171
C-H	[C]#Cc1cnc(O)nc1 + [H]	5.689
C-O	C#Cc1cn[c]nc1 + [OH]	5.145
C-H	C#Cc1[c]nc(O)nc1 + [H]	4.686
O-H	C#Cc1cnc([O])nc1 + [H]	4.354

**C#Cc1cnc(OC(C)=O)nc1**

bond	radicals formed	enthalpy of homolysis (eV)
C-C	[C]#C + CC(=O)Oc1nc[c]cn1	6.139
C-H	[C]#Cc1cnc(OC(C)=O)nc1 + [H]	5.736
C-H	C#Cc1[c]nc(OC(C)=O)nc1 + [H]	4.711
C-O	C#Cc1cn[c]nc1 + CC([O])=O	4.394
C-H	C#Cc1cnc(OC([CH2])=O)nc1 + [H]	4.284
C-C	C#Cc1cnc(O[C]=O)nc1 + [CH3]	4.050
C-O	C#Cc1cnc([O])nc1 + C[C]=O	3.605